Distorted molecules: calculated positions (Å) and forces (eV/Å, ±0.009); atoms in the order of the SMILES, hydrogens last

# COC(=O)CNC(=O)[C@@H](N)C#N

Energy above the relaxed shape: 2.150 eV

21
positions, forces
C 1.681 2.154 3.310 -0.021 -0.884 -0.303
O 1.939 1.442 2.096 -1.410 -1.892 -1.226
C 0.795 0.820 1.505 2.898 2.425 2.880
O -0.290 0.994 1.944 -1.192 -0.125 0.194
C 1.187 0.035 0.360 -2.183 0.341 -2.028
N -0.078 -0.458 -0.231 11.079 -1.351 -6.128
C 0.079 -1.034 -1.479 -4.702 -1.503 1.296
O 1.004 -1.340 -2.159 2.047 0.744 0.217
C -1.352 -1.598 -1.980 -0.376 2.024 2.517
N -2.487 -0.887 -1.239 0.716 0.915 -1.577
C -1.414 -1.447 -3.375 -0.583 1.463 -10.732
N -1.482 -1.285 -4.628 0.405 -1.096 8.540
H 1.199 1.515 4.085 0.445 0.537 -0.609
H 1.066 2.963 3.013 -0.808 0.923 0.375
H 2.658 2.517 3.579 0.123 0.030 0.479
H 1.771 -0.792 0.588 1.373 -1.272 0.704
H 1.720 0.670 -0.350 0.021 -0.121 0.031
H -0.843 -0.339 0.178 -8.243 1.171 3.935
H -1.458 -2.650 -1.783 0.337 -0.433 0.548
H -2.659 0.091 -1.684 0.242 -2.485 0.858
H -3.296 -1.485 -1.392 -0.167 0.587 0.028

# C=CCCC(=O)C(=O)Cc1ccccc1

Energy above the relaxed shape: 10.510 eV

29
positions, forces
C 0.974 2.156 2.366 -0.558 -4.230 -3.412
C 0.827 1.573 1.172 -3.761 -2.104 -3.450
C 0.322 2.335 -0.062 2.417 -3.119 -1.277
C 1.329 2.137 -1.364 -24.617 -7.294 -4.778
C 1.090 0.611 -1.689 8.084 -3.513 -2.104
O 2.151 -0.253 -1.696 -4.687 4.121 0.721
C -0.096 0.018 -2.478 2.055 -2.618 6.081
O -0.885 0.830 -2.678 -4.964 4.009 -3.195
C -0.471 -1.478 -2.087 6.660 2.736 0.340
C -0.631 -1.602 -0.576 -0.118 2.023 -5.529
C -1.751 -1.035 0.019 -3.270 -0.570 0.693
C -2.073 -1.310 1.335 -0.334 0.818 1.478
C -1.063 -1.927 2.081 1.115 -1.581 4.043
C 0.111 -2.391 1.524 2.255 0.063 -2.751
C 0.438 -2.180 -0.149 -4.181 -0.379 11.600
H 1.232 3.093 2.396 0.793 5.214 0.527
H 1.339 1.479 2.999 0.957 -2.001 3.522
H 0.528 0.414 0.836 1.594 2.536 2.164
H 0.274 3.289 0.153 0.365 5.158 1.028
H -0.709 2.160 -0.305 -0.377 -1.105 -0.330
H 0.833 2.675 -2.202 0.774 -0.131 0.589
H 2.085 2.328 -1.141 20.781 4.924 5.546
H -1.349 -1.609 -2.485 -4.327 -1.647 -3.203
H 0.553 -1.932 -2.388 -2.466 -0.476 0.075
H -2.603 -0.707 -0.616 1.094 0.172 0.190
H -2.975 -1.032 2.011 1.286 -0.154 -2.153
H -1.243 -2.092 3.337 0.545 0.433 -3.822
H 0.990 -2.875 2.064 -1.655 0.717 -0.352
H 1.295 -2.620 -0.244 4.541 -2.004 -2.240